Calculated conformers (isolated molecules, atoms numbered as in the SMILES, hydrogens last, ±0.1 kcal/mol)

O=S(=O)(Nc1ccnnn1)c1ncc[nH]1:

conformer,shape,ΔE (kcal/mol)
1,O1-S2-N4-C5 47°; S2-N4-C5-C6 -14°; O1-S2-C11-N12 -46°,0.00
2,O1-S2-N4-C5 42°; S2-N4-C5-C6 -2°; O1-S2-C11-N12 -43°,0.03
3,O1-S2-N4-C5 173°; S2-N4-C5-C6 33°; O1-S2-C11-N12 -64°,1.05

COOC(=O)CCCl:

conformer,shape,ΔE (kcal/mol)
1,C1-O2-O3-C4 89°; O2-O3-C4-O5 -4°; O3-C4-C6-C7 133°; C4-C6-C7-Cl8 -67°,0.00
2,C1-O2-O3-C4 91°; O2-O3-C4-O5 -7°; O3-C4-C6-C7 173°; C4-C6-C7-Cl8 179°,0.55
3,C1-O2-O3-C4 -92°; O2-O3-C4-O5 5°; O3-C4-C6-C7 175°; C4-C6-C7-Cl8 179°,0.58
4,C1-O2-O3-C4 91°; O2-O3-C4-O5 -3°; O3-C4-C6-C7 -144°; C4-C6-C7-Cl8 70°,0.79
5,C1-O2-O3-C4 -133°; O2-O3-C4-O5 -179°; O3-C4-C6-C7 -180°; C4-C6-C7-Cl8 -180°,2.06

O=C(CCCl)NO:

conformer,shape,ΔE (kcal/mol)
1,O1-C2-C3-C4 62°; C2-C3-C4-Cl5 67°; O1-C2-N6-O7 -10°; C2-N6-O7-H13 2°; hydrogen bond O7-H···O1 1.96 Å,0.00
2,O1-C2-C3-C4 49°; C2-C3-C4-Cl5 -176°; O1-C2-N6-O7 11°; C2-N6-O7-H13 -5°; hydrogen bond O7-H···O1 1.96 Å,1.08
3,O1-C2-C3-C4 -2°; C2-C3-C4-Cl5 180°; O1-C2-N6-O7 -12°; C2-N6-O7-H13 6°; hydrogen bond O7-H···O1 1.96 Å,1.63
4,O1-C2-C3-C4 -5°; C2-C3-C4-Cl5 -179°; O1-C2-N6-O7 -157°; C2-N6-O7-H13 -120°,2.59